Isomers of C8H12N2S (calculated, gas phase, 298.15 K, machine-learned potential, ±0.5 kcal/mol)

isomer: ΔH relative to the lowest isomer listed (kcal/mol)
C#CCNC(=S)NC1CCC1: 51.8
CN(C)/C=N/Cc1cccs1: 15.9
C/N=C(/CN)Cc1cccs1: 14.7
NC[C@H](CS)c1ccncc1: 0.0